Proton affinities, computed (isolated molecules, 298.15 K, ±2 kJ/mol)

Cc1cccc(S(=O)(=O)NCCl)c1:

ion formed	atom	proton affinity (kJ/mol)
Cc1cccc(S(=O)(=[OH+])NCCl)c1	O	808.6

COC(=O)C=CBr:

ion formed	atom	proton affinity (kJ/mol)
COC(=[OH+])C=CBr	O	833.4
C[OH+]C(=O)C=CBr	O	742.4

COC(=O)CNC(=O)C(N)C(C)(C)C:

ion formed	atom	proton affinity (kJ/mol)
COC(=O)CNC(=O)C([NH3+])C(C)(C)C	N	955.6
COC(=O)CNC(=[OH+])C(N)C(C)(C)C	O	947.4